Geometry (computed, gas phase, Å, at the energy minimum)

13
C4H6O2S
O -1.56 -3.04 -0.39
C -0.85 0.34 0.31
H 0.28 -1.18 -0.71
S 2.43 0.42 0.47
C -0.62 -0.89 -0.19
H -2.54 -1.57 0.57
H -1.77 0.56 0.84
H 2.70 1.41 1.32
C 1.16 1.31 -0.45
H 1.48 2.32 -0.64
O -0.08 1.43 0.23
H 1.02 0.78 -1.39
C -1.65 -1.90 0.01
SMILES: O=C/C=C/OCS